Proton affinities (calculated, isolated molecules, 298.15 K, from a machine-learned potential, ±0.5 kcal/mol):

CC(=O)Oc1cncc(Cl)c1:

ion formed: atom; proton affinity (kcal/mol)
CC(=O)Oc1c[nH+]cc(Cl)c1: N; 218.2
CC(=[OH+])Oc1cncc(Cl)c1: O; 190.6

CC(=O)Oc1cncc(F)c1:

CC(=O)Oc1c[nH+]cc(F)c1: N; 217.6
CC(=[OH+])Oc1cncc(F)c1: O; 190.4

CC(=O)Oc1cncc(N)c1:

CC(=O)Oc1c[nH+]cc(N)c1: N; 228.2
CC(=O)Oc1cncc([NH3+])c1: N; 205.0
CC(=[OH+])Oc1cncc(N)c1: O; 199.0

CC(=O)Oc1cncc(O)c1:

CC(=O)Oc1c[nH+]cc(O)c1: N; 223.6
CC(=[OH+])Oc1cncc(O)c1: O; 195.5
CC(=O)Oc1cncc([OH2+])c1: O; 172.7

CC(=O)Oc1cncc(OC(C)=O)c1:

CC(=O)Oc1c[nH+]cc(OC(C)=O)c1: N; 223.9

CC(=O)Oc1cncc(S(C)(=O)=O)c1:

CC(=O)Oc1c[nH+]cc(S(C)(=O)=O)c1: N; 215.3
CC(=O)Oc1cncc(S(C)(=O)=[OH+])c1: O; 193.7
CC(=[OH+])Oc1cncc(S(C)(=O)=O)c1: O; 188.7

CC(=O)Oc1cncc(S)c1:

CC(=O)Oc1c[nH+]cc(S)c1: N; 222.3
CC(=[OH+])Oc1cncc(S)c1: O; 192.2
CC(=O)Oc1cncc([SH2+])c1: S; 182.7

CC(=O)Oc1cncc([N+](=O)[O-])c1:

CC(=O)Oc1c[nH+]cc([N+](=O)[O-])c1: N; 210.8
CC(=[OH+])Oc1cncc([N+](=O)[O-])c1: O; 185.0

CC(=O)c1cncc(Br)c1:

CC(=O)c1c[nH+]cc(Br)c1: N; 215.0
CC(=[OH+])c1cncc(Br)c1: O; 195.8

CC(=O)c1cncc(C#N)c1:

CC(=O)c1c[nH+]cc(C#N)c1: N; 207.5
CC(=[OH+])c1cncc(C#N)c1: O; 189.9
CC(=O)c1cncc(C#[NH+])c1: N; 187.7

CC(=O)c1cncc(C(C)(C)C)c1:

CC(=O)c1c[nH+]cc(C(C)(C)C)c1: N; 225.3
CC(=[OH+])c1cncc(C(C)(C)C)c1: O; 203.2

CC(=O)c1cncc(C(C)=O)c1:

CC(=O)c1c[nH+]cc(C(C)=O)c1: N; 217.1
CC(=O)c1cncc(C(C)=[OH+])c1: O; 197.4